# Conformers of NC[C@@H]1CCC[C@H](CNc2ccccc2)[C@@H](N)CC1 (computed, isolated molecules, atoms numbered as in the SMILES, hydrogens last, from a machine-learned potential, ±0.004 eV)

conformer: shape, ΔE (eV)
1: H20-N1-C2-C3 175°; N1-C2-C3-C4 -58°; C6-C7-C8-N9 166°; C7-C8-N9-C10 179°; C8-N9-C10-C11 -164°; hydrogen bond N9-H···N17 2.01 Å, 0.000
2: H20-N1-C2-C3 168°; N1-C2-C3-C4 67°; C6-C7-C8-N9 157°; C7-C8-N9-C10 -64°; C8-N9-C10-C11 -25°; hydrogen bond N9-H···N17 2.23 Å, 0.000
3: H20-N1-C2-C3 -62°; N1-C2-C3-C4 -171°; C6-C7-C8-N9 167°; C7-C8-N9-C10 -171°; C8-N9-C10-C11 162°, 0.008
4: H20-N1-C2-C3 -60°; N1-C2-C3-C4 69°; C6-C7-C8-N9 172°; C7-C8-N9-C10 176°; C8-N9-C10-C11 -166°; hydrogen bond N9-H···N17 2.00 Å, 0.008
5: H20-N1-C2-C3 71°; N1-C2-C3-C4 -168°; C6-C7-C8-N9 69°; C7-C8-N9-C10 178°; C8-N9-C10-C11 -165°, 0.033